Vibrations, computed (isolated molecules, harmonic):

CC(=O)NCC(=O)O[C@@H](C)Cc1ccccc1, C13H17NO3:

Frequencies (harmonic, cm-1): 18, 22, 34, 49, 55, 64, 91, 100, 102, 172, 192, 229, 242, 248, 291, 359, 373, 400, 412, 443, 465, 500, 514, 591, 616, 628, 630, 641, 713, 721, 760, 839, 862, 866, 903, 920, 936, 971, 991, 998, 1007, 1016, 1019, 1025, 1050, 1062, 1075, 1092, 1123, 1174, 1176, 1182, 1200, 1232, 1243, 1245, 1251, 1283, 1326, 1335, 1361, 1377, 1394, 1403, 1420, 1431, 1481, 1488, 1490, 1491, 1498, 1501, 1508, 1534, 1554, 1633, 1655, 1742, 1781, 3048, 3049, 3056, 3059, 3088, 3089, 3106, 3132, 3140, 3142, 3152, 3168, 3171, 3187, 3196, 3208, 3636
Zero-point energy: 7.715 eV
Entropy at 298.15 K (vibrations below 60 cm^-1 counted as 60): 572.6 J/(mol K)
Rotational constants (GHz): 1.384, 0.156, 0.146

CC(=O)NC[C@@H](C)OC(=O)CC(=O)O, C8H13NO5:

Frequencies (harmonic, cm-1): 28, 46, 59, 66, 74, 90, 94, 112, 167, 200, 229, 248, 292, 331, 370, 406, 430, 462, 523, 526, 588, 595, 620, 648, 665, 708, 783, 825, 868, 910, 916, 973, 979, 1002, 1011, 1061, 1102, 1144, 1166, 1174, 1180, 1192, 1282, 1294, 1307, 1339, 1350, 1387, 1403, 1417, 1418, 1429, 1456, 1466, 1482, 1494, 1498, 1507, 1570, 1748, 1798, 1813, 3047, 3054, 3065, 3089, 3113, 3125, 3134, 3136, 3138, 3148, 3159, 3590, 3765
Zero-point energy: 5.944 eV
Entropy at 298.15 K (vibrations below 60 cm^-1 counted as 60): 526.8 J/(mol K)
Rotational constants (GHz): 0.889, 0.519, 0.400